# Calculated conformers of C=C(C)C(=O)C(=O)S (gas phase, atoms numbered as in the SMILES, hydrogens last, ±0.004 eV)

conformer	shape	relative energy (eV)
1	C1-C2-C4-O5 170°; C2-C4-C6-O7 -15°; C4-C6-S8-H14 -178°	0.000
2	C1-C2-C4-O5 -164°; C2-C4-C6-O7 24°; C4-C6-S8-H14 -5°	0.001
3	C1-C2-C4-O5 -24°; C2-C4-C6-O7 -17°; C4-C6-S8-H14 4°	0.080
4	C1-C2-C4-O5 -23°; C2-C4-C6-O7 -13°; C4-C6-S8-H14 -179°	0.091